Computed enthalpies of isomers of C7H6N2 (gas phase, 298.15 K, ±0.4 kcal/mol):

isomer: relative enthalpy (kcal/mol)
- N#CCC=C=CCC#N: 12.4
- C#Cc1cnc(C)nc1: 0.0